Tautomers (calculated, gas phase, 298.15 K, ±0.016 eV):

tautomer A: tautomer B | ΔH (A to B) (eV) | ΔG (A to B) (eV) | B at equilibrium (%)
Cc1c[nH]cn1: Cc1cnc[nH]1 | 0.027 | 0.028 | 25
Cc1nc(C(C)(C)C)c[nH]1: C=C1NC=C(C(C)(C)C)N1 | 1.205 | 1.227 | <1
Cc1nc(C(C)(C)C)c[nH]1: Cc1ncc(C(C)(C)C)[nH]1 | 0.059 | 0.062 | 8
Cc1nc(C=O)c[nH]1: C=c1ncc(=CO)[nH]1 | 1.258 | 1.245 | <1
Cc1nc(C=O)c[nH]1: C=C1NC=C(C=O)N1 | 1.036 | 1.033 | <1
Cc1nc(C=O)c[nH]1: C=C1N=CC(C=O)N1 | 1.335 | 1.363 | <1
Cc1nc(C=O)c[nH]1: CC1=NC(=CO)C=N1 | 0.564 | 0.589 | <1
Cc1nc(Cc2ccccc2)c[nH]1: Cc1ncc(Cc2ccccc2)[nH]1 | 0.024 | 0.029 | 24
Cc1nc(Cc2ccccc2)c[nH]1: C=C1NC=C(Cc2ccccc2)N1 | 1.170 | 1.197 | <1